Geometry (calculated, gas phase, Å, at the energy minimum)

23
C5H9N5O3S
C -0.633 -1.499 -0.701
H 1.555 4.334 1.980
N 1.087 3.730 1.321
H 2.067 0.313 0.747
H -2.047 0.029 -3.151
H -0.074 -2.707 0.782
C -1.685 -3.661 -0.250
O 1.992 2.073 2.920
C 0.289 0.506 -1.020
H 2.880 1.853 0.292
N -0.506 0.812 -2.046
N -1.505 -1.323 -1.705
H -1.686 -3.959 -1.295
N -0.677 -2.650 -0.018
O 1.174 1.480 -0.730
N 0.302 -0.605 -0.321
O -0.236 1.688 1.847
S 1.106 2.169 1.804
H 0.169 4.045 1.051
C 1.932 1.349 0.447
H -1.451 -4.523 0.368
C -1.371 -0.156 -2.326
H -2.680 -3.297 0.002
SMILES: CNc1ncnc(OCS(N)(=O)=O)n1

21
C7H11F3
C -0.595 0.360 0.770
H -0.514 -1.454 -2.019
H -1.140 -0.294 1.452
H 1.824 -1.500 -0.657
C -1.392 1.470 -1.356
H -2.095 -0.351 -0.650
H 1.417 0.384 2.766
H -0.723 1.381 1.129
C 0.836 -1.216 -0.296
C 0.871 -0.078 0.721
C -0.067 -0.677 -1.405
F -2.364 2.170 -0.754
F -0.305 2.258 -1.378
H 0.869 -1.273 2.515
C 1.443 -0.457 2.073
H 0.384 -2.097 0.169
H 2.479 -0.785 1.984
H 1.461 0.738 0.293
F -1.770 1.291 -2.630
H 0.513 -0.032 -2.065
C -1.134 0.161 -0.663
SMILES: C[C@H]1CC[C@H](C(F)(F)F)C1

21
C7H11F3
F 2.262 -0.086 1.627
H -0.116 0.707 2.224
C 0.598 -0.090 -0.803
H -2.324 -1.900 -1.448
H -0.750 -2.538 -0.971
H 0.998 0.180 -1.778
H -2.323 -0.236 0.845
C -0.457 0.869 1.203
H -0.914 -1.249 1.145
C 0.731 1.043 0.223
C -0.899 -0.397 -0.820
H 1.134 -0.975 -0.453
H -1.064 1.772 1.208
H -1.412 0.420 -1.339
F 2.171 2.060 1.783
C -1.253 -0.327 0.665
H -0.941 -1.731 -2.528
C -1.250 -1.714 -1.483
F 3.078 1.143 0.056
H 0.671 2.009 -0.278
C 2.060 1.038 0.922
SMILES: C[C@H]1CC[C@@H](C(F)(F)F)C1

17
C5H8N2OS
O 0.110 -0.361 0.381
C 0.946 0.666 0.148
H -3.208 -0.747 -0.573
H 1.679 -0.233 -1.643
H -0.715 0.303 2.166
H -1.853 -1.837 -0.975
S -2.041 -1.487 1.400
C -2.667 -1.645 -0.282
H -1.594 0.763 0.699
H 2.585 -0.653 -0.202
C -1.038 -0.037 1.184
N 3.786 2.083 -1.227
C 2.085 0.167 -0.715
N 0.744 1.824 0.612
H 1.482 2.464 0.332
C 3.047 1.221 -1.014
H -3.349 -2.491 -0.289
SMILES: CSCOC(=N)CC#N